**Electron affinities of radicals (computed, isolated molecules, 298.15 K, from a machine-learned potential, ±0.02 eV)**

{"radical": "[NH]CCc1cccc(C(N)=O)c1", "anion": "[NH-]CCc1cccc(C(N)=O)c1", "electron_affinity_ev": 1.503}
{"radical": "[NH]C(=O)c1cccc(CCN)c1", "anion": "[NH-]C(=O)c1cccc(CCN)c1", "electron_affinity_ev": 3.117}